Calculated bonds broken and formed (isolated molecules, 298.15 K, bond dissociation enthalpies in kJ/mol, ±1.8 kJ/mol)

COC1CC1(C)Br + [H][H] (hydrogen) -> C (methane) + COC1CC1Br
Broken: C-C in COC1CC1(C)Br 409.3, H-H in [H][H] (hydrogen) 435.4
Formed: C-H in C (methane) 438.0, C-H in COC1CC1Br 443.7
ΔH = 844.7 - 881.7 = -37.0 kJ/mol